# Computed bond dissociation enthalpies (isolated molecules, 298.15 K, some bonds left out, ±0.02 eV)

## CC1CCCC1(O)Br

bond	radicals formed	bond dissociation enthalpy (eV)
O-H	CC1CCCC1([O])Br + [H]	4.479
C-H	[CH2]C1CCCC1(O)Br + [H]	4.433
C-H	CC1[CH]CCC1(O)Br + [H]	4.234
C-H	CC1C[CH]CC1(O)Br + [H]	4.217
C-O	CC1CCC[C]1Br + [OH]	4.153
C-Br	CC1CCC[C]1O + [Br]	3.037

## CC1CCCC1B(O)O

bond	radicals formed	bond dissociation enthalpy (eV)
B-O	CC1CCCC1[B]O + [OH]	6.426
O-H	CC1CCCC1B([O])O + [H]	4.878
C-H	[CH2]C1CCCC1B(O)O + [H]	4.329
C-H	CC1[CH]CCC1B(O)O + [H]	4.254
C-B	CC1[CH]CCC1 + O[B]O	4.243
C-H	CC1C[CH]CC1B(O)O + [H]	4.240
C-H	CC1CC[CH]C1B(O)O + [H]	4.239
C-H	C[C]1CCCC1B(O)O + [H]	4.080
C-H	CC1CCC[C]1B(O)O + [H]	3.860
C-C	[CH3] + OB(O)C1[CH]CCC1	3.692

## CC1CCCC1Cc1ccccn1

bond	radicals formed	bond dissociation enthalpy (eV)
C-H	CC1CCCC1Cc1cc[c]cn1 + [H]	4.919
C-H	CC1CCCC1Cc1[c]cccn1 + [H]	4.887
C-H	CC1CCCC1Cc1c[c]ccn1 + [H]	4.844
C-H	CC1CCCC1Cc1ccc[c]n1 + [H]	4.631
C-H	[CH2]C1CCCC1Cc1ccccn1 + [H]	4.388
C-C	[CH2]C1CCCC1C + [c]1ccccn1	4.321
C-H	CC1CC[CH]C1Cc1ccccn1 + [H]	4.188
C-H	CC1[CH]CCC1Cc1ccccn1 + [H]	4.188
C-H	CC1C[CH]CC1Cc1ccccn1 + [H]	4.171
C-H	CC1CCC[C]1Cc1ccccn1 + [H]	4.125
C-H	C[C]1CCCC1Cc1ccccn1 + [H]	4.125
C-H	CC1CCCC1[CH]c1ccccn1 + [H]	3.801
C-C	[CH3] + [CH]1CCCC1Cc1ccccn1	3.766
C-C	CC1[CH]CCC1 + [CH2]c1ccccn1	3.315

## CC1CCCC2CC2C1

bond	radicals formed	bond dissociation enthalpy (eV)
C-H	CC1CCCC2[CH]C2C1 + [H]	4.698
C-H	CC1CCCC2C[C]2C1 + [H]	4.552
C-H	CC1CCC[C]2CC2C1 + [H]	4.552
C-H	[CH2]C1CCCC2CC2C1 + [H]	4.405
C-H	CC1[CH]CCC2CC2C1 + [H]	4.276
C-H	CC1C[CH]CC2CC2C1 + [H]	4.260
C-H	C[C]1CCCC2CC2C1 + [H]	4.227
C-H	CC1CC[CH]C2CC2C1 + [H]	4.214
C-H	CC1[CH]C2CC2CCC1 + [H]	4.185
C-C	[CH3] + [CH]1CCCC2CC2C1	3.824